Enthalpies of homolysis (computed, gas phase, 298.15 K, ±0.5 kcal/mol)

C=Cc1cc(SC)no1:

bond	radicals formed	enthalpy of homolysis (kcal/mol)
C-C	[CH]=C + CSc1c[c]on1	124.2
C-S	C=Cc1c[c]no1 + C[S]	91.9
C-S	C=Cc1cc([S])no1 + [CH3]	72.4
C-H	[CH]=Cc1cc(SC)no1 + [H]	112.9
C-H	C=[C]c1cc(SC)no1 + [H]	106.2
C-H	C=Cc1[c]c(SC)no1 + [H]	121.7
C-H	[CH2]Sc1cc(C=C)on1 + [H]	95.8

NCC1CC(Br)CO1:

bond	radicals formed	enthalpy of homolysis (kcal/mol)
C-N	[NH2] + [CH2]C1CC(Br)CO1	88.0
C-C	[CH2]N + BrC1C[CH]OC1	80.9
C-Br	NCC1C[CH]CO1 + [Br]	69.7
N-H	[NH]CC1CC(Br)CO1 + [H]	100.9
C-H	N[CH]C1CC(Br)CO1 + [H]	92.5
C-H	NC[C]1CC(Br)CO1 + [H]	94.2
C-H	NCC1[CH]C(Br)CO1 + [H]	95.8
C-H	NCC1C[C](Br)CO1 + [H]	97.9
C-H	NCC1CC(Br)[CH]O1 + [H]	88.2